Geometry, computed (isolated molecules, Å, at the energy minimum)

22
C12H9N
H -2.892 1.962 -0.154
H 0.608 -0.630 -2.511
C -0.127 0.284 2.276
C -2.148 1.291 -2.040
H 3.525 -2.329 0.917
C -0.154 -0.066 -1.989
C 2.643 -1.720 0.996
C -1.118 0.771 0.097
C -1.151 0.554 -2.706
C -0.117 0.029 -0.581
H -2.928 1.776 -2.609
C 0.888 -0.466 1.627
C -2.128 1.395 -0.669
H 2.337 -1.323 3.118
N 1.949 -1.344 -0.131
C 0.874 -0.577 0.234
H -1.169 0.475 -3.783
C 2.021 -1.198 2.098
H 2.192 -1.601 -1.068
H -0.129 0.378 3.353
H -1.881 1.456 1.999
C -1.098 0.881 1.524
SMILES: c1ccc2c(c1)ccc1cc[nH]c12

34
C19H14O
C 0.934 -1.812 2.740
C -1.658 0.041 -1.207
C 0.330 1.655 0.387
C -0.111 -3.259 1.083
O 0.688 0.535 -4.020
H 0.210 -4.098 1.686
C -1.317 -2.338 -0.754
C -0.206 1.528 -4.259
H -0.012 1.618 -0.631
C -1.182 1.530 -3.320
H -0.011 2.139 -5.120
C 0.262 -0.108 -2.898
C -0.991 -1.041 -0.389
C -0.878 0.451 -2.420
C 1.254 -0.590 3.219
H -2.016 2.209 -3.266
H -2.626 -0.346 -1.533
H -1.877 0.914 -0.592
C -0.860 -3.455 -0.051
H 1.904 1.872 3.895
C 0.371 0.480 1.172
H 0.868 -0.928 -2.560
H -1.969 -2.479 -1.607
C 1.331 2.967 2.151
H 1.745 -0.477 4.176
H 1.681 3.919 2.524
C -0.130 -0.822 0.728
C 1.447 1.831 2.916
H 1.166 -2.707 3.302
H 0.749 3.735 0.223
C 1.002 0.582 2.439
C 0.792 2.865 0.863
H -1.129 -4.450 -0.374
C 0.238 -1.961 1.497
SMILES: c1ccc2c(c1)ccc1cccc(Cc3ccoc3)c12

33
C18H12N2O
C 2.862 0.892 1.892
H 3.476 0.698 2.762
H 1.644 -0.224 3.961
H -3.588 -0.035 -0.939
C -0.713 0.280 0.868
H -2.887 -1.028 3.173
H -4.455 -0.850 1.263
C 1.239 1.407 -0.300
C 0.978 -0.079 3.121
C -2.948 -0.088 -0.071
H 0.626 1.660 -1.145
H -0.632 -1.908 -0.949
O -1.261 0.722 -1.478
C 0.674 0.727 0.803
C -0.329 -0.410 3.209
H 0.962 -2.549 -4.689
C -1.634 0.300 -0.208
C -0.391 -1.521 -1.930
C -1.208 -0.248 2.090
N 0.193 -2.358 -2.792
C 3.393 1.516 0.788
C 1.509 0.504 1.927
H 2.959 2.308 -1.168
H -0.737 -0.825 4.121
H 4.433 1.811 0.772
H -0.515 1.213 -3.886
C -0.673 -0.209 -2.284
C -2.553 -0.643 2.219
N 0.265 -0.628 -4.428
C -3.423 -0.550 1.160
C 2.564 1.788 -0.307
C -0.317 0.198 -3.566
C 0.489 -1.871 -3.992
SMILES: c1ccc2c(c1)ccc1cccc(Oc3cncnc3)c12

24
C14H10
H 1.054 3.425 -1.309
C -0.942 -3.415 -0.290
H -0.014 0.617 2.612
H 0.613 2.946 2.923
C 0.877 3.345 0.820
H 0.020 -0.770 -3.194
C 0.571 2.535 1.924
C -0.629 -2.573 -1.332
C 0.460 1.466 -0.653
H -0.518 -1.281 2.301
C 0.406 0.926 -1.978
C 0.216 1.216 1.744
C -0.544 -1.624 1.278
C 0.150 0.646 0.456
C -0.897 -2.932 1.027
H -1.221 -4.441 -0.482
C 0.821 2.813 -0.447
H -0.659 -2.929 -2.353
H 0.650 1.575 -2.809
C -0.222 -0.739 0.229
H -1.140 -3.589 1.850
C -0.266 -1.232 -1.096
C 0.059 -0.366 -2.190
H 1.155 4.379 0.966
SMILES: c1ccc2c(c1)ccc1ccccc12

22
C12H8N2
H 3.290 -2.929 0.205
H -2.595 3.953 -0.004
N 0.177 2.302 0.260
H -1.393 -2.651 -0.490
C -1.094 -1.623 -0.336
C 2.570 -2.123 0.179
N -0.666 3.307 0.228
C 1.241 -2.393 -0.055
C -1.973 3.069 0.005
H -3.552 1.666 -0.373
C -2.495 1.811 -0.198
C 0.295 -1.351 -0.092
C 2.086 0.236 0.351
H 4.038 -0.594 0.567
C 0.725 -0.024 0.113
H 2.396 1.259 0.506
C 2.993 -0.800 0.383
C -2.015 -0.630 -0.373
H -3.060 -0.843 -0.557
H 0.906 -3.410 -0.214
C -1.614 0.730 -0.171
C -0.260 1.038 0.068
SMILES: c1ccc2c(c1)ccc1ccnnc12

22
C12H8N2
C -2.795 -0.120 -1.199
H -1.135 0.632 -2.336
C 3.096 0.522 0.266
C -3.212 -0.657 0.030
H -4.249 -0.921 0.177
C 1.313 -0.383 1.756
H -3.514 0.027 -1.992
H -2.620 -1.261 1.995
C 1.761 0.164 0.512
C -2.303 -0.846 1.047
H 2.032 -0.531 2.551
C -1.475 0.219 -1.398
N 3.507 1.027 -0.881
H -0.343 -1.116 2.861
C 0.007 -0.704 1.923
C 2.552 1.182 -1.822
C 0.858 0.372 -0.544
C -0.947 -0.508 0.869
C -0.534 0.030 -0.369
H 2.884 1.596 -2.765
H 3.843 0.387 1.042
N 1.272 0.889 -1.723
SMILES: c1ccc2c(c1)ccc1cncnc12